Bonds broken and formed (calculated, isolated molecules, 298.15 K, bond dissociation enthalpies in kJ/mol, from a machine-learned potential, ±2 kJ/mol):

CN1CCOC(C(N)=O)C1 + chlorine, ClCl -> CN1CC(C(N)=O)OCC1Cl + hydrogen chloride, Cl: ΔH -144.0 kJ/mol
  broken: C-H in CN1CCOC(C(N)=O)C1 388.8, Cl-Cl in chlorine, ClCl 242.0
  formed: C-Cl in CN1CC(C(N)=O)OCC1Cl 343.7, H-Cl in hydrogen chloride, Cl 431.1

CN1CCOC(C2CC2)C1 + methane, C -> ethane, CC + C1COC(C2CC2)CN1: ΔH 1.6 kJ/mol
  broken: C-N in CN1CCOC(C2CC2)C1 335.5, C-H in methane, C 438.0
  formed: C-C in ethane, CC 376.5, N-H in C1COC(C2CC2)CN1 395.4

CN1CCOC(Cc2ccccc2)C1 + chlorine, ClCl -> hydrogen chloride, Cl + CN1CCOC(Cc2ccc(Cl)cc2)C1: ΔH -123.3 kJ/mol
  broken: H-C in CN1CCOC(Cc2ccccc2)C1 472.2, Cl-Cl in chlorine, ClCl 242.0
  formed: H-Cl in hydrogen chloride, Cl 431.1, C-Cl in CN1CCOC(Cc2ccc(Cl)cc2)C1 406.4